**Bond lengths and angles (computed, isolated molecules, atoms numbered as in the SMILES, hydrogens last)**

O=C(O)C/C=N\CBr:

bond: length (Å)
O1=C2: 1.202
C2-O3: 1.346
C2-C4: 1.505
C4-C5: 1.501
C5=N6: 1.274
N6-C7: 1.436
C7-Br8: 1.961

angle: value (degrees)
O1-C2-O3: 123.0
O1-C2-C4: 126.0
O3-C2-C4: 111.0
C2-C4-C5: 112.4
C4-C5-N6: 127.1
C5-N6-C7: 118.9
N6-C7-Br8: 112.4

O=C(O)C/C=N\CCO:

bond: length (Å)
O1=C2: 1.201
C2-O3: 1.347
C2-C4: 1.504
C4-C5: 1.503
C5=N6: 1.270
N6-C7: 1.458
C7-C8: 1.515
C8-O9: 1.411

angle: value (degrees)
O1-C2-O3: 123.0
O1-C2-C4: 126.1
O3-C2-C4: 110.9
C2-C4-C5: 113.1
C4-C5-N6: 125.3
C5-N6-C7: 118.7
N6-C7-C8: 108.1
C7-C8-O9: 110.8

O=C(O)C/C=N\Cc1ccccc1:

bond: length (Å)
O1=C2: 1.202
C2-O3: 1.348
C2-C4: 1.503
C4-C5: 1.506
C5=N6: 1.271
N6-C7: 1.463
C7-C8: 1.511
C8:C9: 1.393
C9:C10: 1.392
C10:C11: 1.389
C11:C12: 1.392
C12:C13: 1.389
C13:C8: 1.396

angle: value (degrees)
O1-C2-O3: 122.8
O1-C2-C4: 126.3
O3-C2-C4: 110.9
C2-C4-C5: 112.9
C4-C5-N6: 126.2
C5-N6-C7: 117.7
N6-C7-C8: 111.9
C7-C8-C9: 120.5
C7-C8-C13: 120.5
C9-C8-C13: 119.0
C8-C9-C10: 120.7
C9-C10-C11: 120.0
C10-C11-C12: 119.6
C11-C12-C13: 120.3

O=C(O)C/C=N/Cc1cccs1:

bond: length (Å)
O1=C2: 1.201
C2-O3: 1.329
C2-C4: 1.528
C4-C5: 1.496
C5=N6: 1.269
N6-C7: 1.458
C7-C8: 1.495
C8:C9: 1.366
C9:C10: 1.422
C10:C11: 1.365
C11:S12: 1.712
S12:C8: 1.720

angle: value (degrees)
O1-C2-O3: 122.4
O1-C2-C4: 119.6
O3-C2-C4: 118.0
C2-C4-C5: 120.1
C4-C5-N6: 123.0
C5-N6-C7: 118.4
N6-C7-C8: 110.9
C7-C8-C9: 127.8
C7-C8-S12: 121.3
C9-C8-S12: 110.9
C8-C9-C10: 112.9
C9-C10-C11: 112.3
C10-C11-S12: 111.7
C11-S12-C8: 92.2

O=C(O)CC/N=C\OC(F)(F)F:

bond: length (Å)
O1=C2: 1.203
C2-O3: 1.348
C2-C4: 1.504
C4-C5: 1.517
C5-N6: 1.456
N6=C7: 1.250
C7-O8: 1.390
O8-C9: 1.352
C9-F10: 1.316
C9-F11: 1.330
C9-F12: 1.335

angle: value (degrees)
O1-C2-O3: 122.7
O1-C2-C4: 125.6
O3-C2-C4: 111.7
C2-C4-C5: 111.6
C4-C5-N6: 108.6
C5-N6-C7: 120.1
N6-C7-O8: 123.1
C7-O8-C9: 115.8
O8-C9-F10: 108.0
O8-C9-F11: 112.0
O8-C9-F12: 111.9
F10-C9-F11: 109.0
F10-C9-F12: 108.7
F11-C9-F12: 107.1

O=C(O)CC/N=C/c1ccc(C(F)(F)F)cc1:

bond: length (Å)
O1=C2: 1.204
C2-O3: 1.347
C2-C4: 1.504
C4-C5: 1.519
C5-N6: 1.452
N6=C7: 1.271
C7-C8: 1.471
C8:C9: 1.397
C9:C10: 1.384
C10:C11: 1.395
C11-C12: 1.500
C12-F13: 1.337
C12-F14: 1.342
C12-F15: 1.337
C11:C16: 1.388
C16:C17: 1.390
C17:C8: 1.393

angle: value (degrees)
O1-C2-O3: 122.6
O1-C2-C4: 125.6
O3-C2-C4: 111.8
C2-C4-C5: 111.9
C4-C5-N6: 109.5
C5-N6-C7: 116.6
N6-C7-C8: 122.1
C7-C8-C9: 121.4
C7-C8-C17: 119.1
C9-C8-C17: 119.6
C8-C9-C10: 120.1
C9-C10-C11: 119.8
C10-C11-C12: 119.4
C10-C11-C16: 120.6